Calculated positions (Å), a relaxed molecule. Atoms in the order of the SMILES, hydrogens last

**C=CC[C@H]1C=CCC[C@H]1C=O**

{"atoms": ["C", "C", "C", "C", "C", "C", "C", "C", "C", "C", "O", "H", "H", "H", "H", "H", "H", "H", "H", "H", "H", "H", "H", "H", "H"],
 "positions": [[3.227, -0.958, -0.882], [2.167, -0.395, -1.458], [1.165, 0.46, -0.748], [-0.241, -0.17, -0.744], [-0.249, -1.468, 0.016], [-0.829, -1.624, 1.207], [-1.54, -0.526, 1.944], [-1.242, 0.846, 1.348], [-1.313, 0.773, -0.168], [-1.254, 2.118, -0.838], [-1.201, 3.177, -0.262], [3.432, -0.816, 0.171], [3.918, -1.568, -1.446], [1.99, -0.564, -2.516], [1.121, 1.435, -1.241], [1.493, 0.632, 0.279], [-0.501, -0.382, -1.788], [0.269, -2.304, -0.438], [-0.796, -2.598, 1.681], [-1.257, -0.551, 2.997], [-2.618, -0.716, 1.918], [-0.246, 1.175, 1.646], [-1.94, 1.595, 1.719], [-2.286, 0.349, -0.455], [-1.268, 2.087, -1.946]]}

Bonds of each atom but hydrogen, with their lengths:
C1: C2 1.331, H12 1.082, H13 1.081
C2: C1 1.331, C3 1.496, H14 1.086
C3: C2 1.496, C4 1.541, H15 1.093, H16 1.092
C4: C3 1.541, C5 1.504, C9 1.540, H17 1.097
C5: C4 1.504, C6 1.334, H18 1.083
C6: C5 1.334, C7 1.501, H19 1.084
C7: C6 1.501, C8 1.525, H20 1.091, H21 1.095
C8: C7 1.525, C9 1.519, H22 1.090, H23 1.089
C9: C4 1.540, C8 1.519, C10 1.504, H24 1.099
C10: C9 1.504, O11 1.207, H25 1.109
O11: C10 1.207

Angles: C1–C2–C3 125°, C2–C3–C4 112°, C3–C4–C5 111°, C3–C4–C9 113°, C5–C4–C9 110°, C4–C5–C6 124°, C5–C6–C7 124°, C6–C7–C8 112°, C7–C8–C9 110°, C4–C9–C8 112°, C4–C9–C10 111°, C8–C9–C10 114°, C9–C10–O11 125°